**Vibrations, computed (isolated molecules, harmonic)**

COc1ccccc1C(=O)N[C@@H]1CCC[C@H](C#N)C1, C15H18N2O2

Frequencies (harmonic, cm-1): 15, 38, 74, 90, 102, 106, 119, 137, 200, 221, 230, 251, 264, 302, 317, 336, 373, 392, 407, 439, 460, 464, 529, 534, 558, 579, 600, 617, 661, 698, 715, 769, 771, 798, 801, 829, 860, 874, 878, 897, 940, 951, 978, 1005, 1006, 1035, 1061, 1064, 1077, 1104, 1118, 1127, 1134, 1155, 1171, 1180, 1184, 1209, 1219, 1268, 1276, 1281, 1301, 1310, 1323, 1331, 1346, 1359, 1375, 1386, 1393, 1398, 1417, 1472, 1480, 1488, 1494, 1498, 1506, 1509, 1518, 1527, 1562, 1626, 1650, 1706, 2287, 3024, 3032, 3033, 3039, 3045, 3061, 3076, 3090, 3096, 3098, 3105, 3112, 3187, 3189, 3204, 3217, 3231, 3585
Zero-point energy: 817 kJ/mol
Entropy at 298.15 K (vibrations below 60 cm^-1 counted as 60): 550.1 J/(mol K)
Rotational constants (GHz): 0.682, 0.261, 0.206

C=C[C@@H](NC(C)=O)S/C=C\OC, C8H13NO2S

Frequencies (harmonic, cm-1): 33, 42, 54, 68, 79, 98, 130, 140, 156, 178, 205, 255, 339, 351, 357, 395, 474, 490, 514, 610, 622, 633, 678, 726, 771, 819, 919, 946, 951, 968, 1008, 1011, 1014, 1057, 1130, 1152, 1167, 1187, 1209, 1231, 1273, 1300, 1322, 1350, 1381, 1406, 1463, 1478, 1480, 1495, 1499, 1522, 1542, 1668, 1693, 1740, 3032, 3057, 3120, 3135, 3142, 3142, 3147, 3148, 3158, 3164, 3209, 3244, 3633
Zero-point energy: 533 kJ/mol
Entropy at 298.15 K (vibrations below 60 cm^-1 counted as 60): 512.6 J/(mol K)
Rotational constants (GHz): 0.798, 0.719, 0.553

CC(=O)NCNCC(N)=O, C5H11N3O2

Frequencies (harmonic, cm-1): 20, 43, 46, 72, 90, 153, 215, 250, 308, 341, 394, 417, 471, 520, 553, 585, 626, 684, 712, 842, 886, 900, 987, 1002, 1018, 1061, 1077, 1104, 1163, 1180, 1258, 1290, 1340, 1363, 1399, 1406, 1413, 1479, 1481, 1489, 1492, 1519, 1546, 1598, 1739, 1771, 3028, 3060, 3073, 3077, 3134, 3147, 3148, 3513, 3593, 3666, 3741
Zero-point energy: 463 kJ/mol
Entropy at 298.15 K (vibrations below 60 cm^-1 counted as 60): 450.8 J/(mol K)
Rotational constants (GHz): 2.700, 0.592, 0.559